Proton affinities (computed, gas phase, 298.15 K, ±0.5 kcal/mol)

CC(=O)OC(C)CC1CO1

ion formed: atom, proton affinity (kcal/mol)
- CC(=[OH+])OC(C)CC1CO1: O, 211.6

NC1COCO1

- [NH3+]C1COCO1: N, 212.7
- NC1C[OH+]CO1: O, 190.8